Computed effects of one substituent (gas phase, 298.15 K, from a machine-learned potential, ±2 kJ/mol)

**Bond dissociation enthalpy**

| substituent | molecule | product | bond dissociation enthalpy (kJ/mol) |
| --- | --- | --- | --- |
| bromo | Nc1ccc(Br)o1 | Nc1[c]cc(Br)o1 + [H] | 504 |
| azidocarbonyl | [N-]=[N+]=NC(=O)c1ccc(N)o1 | [N-]=[N+]=NC(=O)c1c[c]c(N)o1 + [H] | 507 |
| methylsulfinyl | CS(=O)c1ccc(N)o1 | CS(=O)c1c[c]c(N)o1 + [H] | 506 |
| methylthio | CSc1ccc(N)o1 | CSc1c[c]c(N)o1 + [H] | 503 |
| dimethoxyphosphoryloxy | COP(=O)(OC)Oc1ccc(N)o1 | COP(=O)(OC)Oc1c[c]c(N)o1 + [H] | 503 |
| nitrosooxy | Nc1ccc(ON=O)o1 | Nc1[c]cc(ON=O)o1 + [H] | 505 |
| phosphono | Nc1ccc(P(=O)(O)O)o1 | Nc1[c]cc(P(=O)(O)O)o1 + [H] | 506 |
| aminomethyl | NCc1ccc(N)o1 | NCc1c[c]c(N)o1 + [H] | 503 |

| substituent | molecule | product | bond dissociation enthalpy (kJ/mol) |
| --- | --- | --- | --- |
| carbamoyl | CN(C)CCCC(N)=O | [CH2]CN(C)C + [CH2]C(N)=O | 370 |
| aminomethyl | CN(C)CCCCN | [CH2]CN(C)C + [CH2]CN | 373 |
| benzyl | CN(C)CCCCc1ccccc1 | [CH2]CN(C)C + [CH2]Cc1ccccc1 | 376 |
| hydroxy | CN(C)CCCO | [CH2]CN(C)C + [CH2]O | 374 |
| cyano | CN(C)CCCC#N | [CH2]CN(C)C + [CH2]C#N | 352 |
| mercapto | CN(C)CCCS | [CH2]CN(C)C + [CH2]S | 352 |
| fluoro | CN(C)CCCF | [CH2]CN(C)C + [CH2]F | 385 |
| cyanomethyl | CN(C)CCCCC#N | [CH2]CN(C)C + [CH2]CC#N | 383 |

**Deprotonation enthalpy**

| substituent | molecule | product | deprotonation enthalpy (kJ/mol) |
| --- | --- | --- | --- |
| 4-methylphenyl | CC(=O)OC(=O)Cc1ccc(C)cc1 | CC(=O)OC(=O)[CH-]c1ccc(C)cc1 | 1423 |
| methylthio | CSCC(=O)OC(C)=O | CS[CH-]C(=O)OC(C)=O | 1440 |
| dihydroxyboryl | CC(=O)OC(=O)CB(O)O | CC(=O)OC(=O)[CH-]B(O)O | 1402 |
| acetamido | CC(=O)NCC(=O)OC(C)=O | CC(=O)N[CH-]C(=O)OC(C)=O | 1435 |
| hydroxymethyl | CC(=O)OC(=O)CCO | CC(=O)OC(=O)[CH-]CO | 1469 |
| methoxymethyl | COCCC(=O)OC(C)=O | COC[CH-]C(=O)OC(C)=O | 1463 |
| ethynyl | C#CCC(=O)OC(C)=O | C#C[CH-]C(=O)OC(C)=O | 1414 |
| formyl | CC(=O)OC(=O)CC=O | CC(=O)OC(=O)[CH-]C=O | 1366 |